Electron affinities of radicals (calculated, gas phase, 298.15 K, machine-learned potential, ±2 kJ/mol)

radical: anion, electron affinity (kJ/mol)
CN(C)C1=Cc2cccc(C#N)c2[N]1: CN(C)c1cc2cccc(C#N)c2[n-]1, 254
CN(C)N[C](C(=O)O)C(F)F: CN(C)N[C-](C(=O)O)C(F)F, 202
CN(C)NC(C([O])=O)C(F)F: CN(C)NC(C(=O)[O-])C(F)F, 337
[NH]C(=O)N1CCC(Br)CC1: [NH-]C(=O)N1CCC(Br)CC1, 277
CC(C[CH]C(=O)O)C(C)(C)C: CC(C[CH-]C(=O)O)C(C)(C)C, 175
CC(CCC([O])=O)C(C)(C)C: CC(CCC(=O)[O-])C(C)(C)C, 332
[CH2]C(=O)NCS(=O)(=O)NCC(F)(F)F: [CH2-]C(=O)NCS(=O)(=O)NCC(F)(F)F, 260
CC(=O)[N]CS(=O)(=O)NCC(F)(F)F: CC(=O)[N-]CS(=O)(=O)NCC(F)(F)F, 383
CC(=O)N[CH]S(=O)(=O)NCC(F)(F)F: CC(=O)N[CH-]S(=O)(=O)NCC(F)(F)F, 227
CC(=O)NCS(=O)(=O)[N]CC(F)(F)F: CC(=O)NCS(=O)(=O)[N-]CC(F)(F)F, 375